# Computed conformers (isolated molecules, atoms numbered as in the SMILES, hydrogens last, ±0.1 kcal/mol)

## Cc1ccc(CNC(=O)[C@@H](N)C(F)(F)F)cc1

conformer  shape                                                                                        relative energy (kcal/mol)
1          C4-C5-C6-N7 105°; C5-C6-N7-C8 92°; C6-N7-C8-O9 5°; N7-C8-C10-N11 24°; C8-C10-N11-H27 -168°   0.00
2          C4-C5-C6-N7 109°; C5-C6-N7-C8 95°; C6-N7-C8-O9 -1°; N7-C8-C10-N11 155°; C8-C10-N11-H27 160°  0.57
3          C4-C5-C6-N7 79°; C5-C6-N7-C8 -167°; C6-N7-C8-O9 -5°; N7-C8-C10-N11 153°; C8-C10-N11-H27 38°  0.79
4          C4-C5-C6-N7 95°; C5-C6-N7-C8 175°; C6-N7-C8-O9 -2°; N7-C8-C10-N11 18°; C8-C10-N11-H27 74°    0.81
5          C4-C5-C6-N7 92°; C5-C6-N7-C8 170°; C6-N7-C8-O9 -6°; N7-C8-C10-N11 153°; C8-C10-N11-H27 159°  0.84

## c1nnc2c(n1)OCC[C@@H]2NCC1CCCCC1

conformer  shape                                                                                   relative energy (kcal/mol)
1          C9-C10-N11-C12 80°; C10-N11-C12-C13 178°; N11-C12-C13-C14 62°; C12 on C13 equatorial    0.00
2          C9-C10-N11-C12 81°; C10-N11-C12-C13 -180°; N11-C12-C13-C14 175°; C12 on C13 equatorial  0.15
3          C9-C10-N11-C12 81°; C10-N11-C12-C13 -179°; N11-C12-C13-C14 -61°; C12 on C13 equatorial  0.51
4          C9-C10-N11-C12 82°; C10-N11-C12-C13 101°; N11-C12-C13-C14 175°; C12 on C13 equatorial   1.57
5          C9-C10-N11-C12 80°; C10-N11-C12-C13 -179°; N11-C12-C13-C14 -173°; C12 on C13 axial      1.98

## O=C(Nc1cc(O)c(Br)nn1)[C@@H]1C[C@@H]2CN[C@@H]3CCCC[C@]231

conformer  shape                                                                                                                              relative energy (kcal/mol)
1          O1-C2-N3-C4 5°; C2-N3-C4-C5 -7°; C5-C6-O7-H25 -180°; O1-C2-C12-C13 8°; N16 on C17 axial; C12 on C22 axial; C14 on C22 equatorial   0.00
2          O1-C2-N3-C4 7°; C2-N3-C4-C5 -7°; C5-C6-O7-H25 -180°; O1-C2-C12-C13 10°; N16 on C17 axial; C12 on C22 axial; C14 on C22 equatorial  0.02
3          O1-C2-N3-C4 7°; C2-N3-C4-C5 -7°; C5-C6-O7-H25 0°; O1-C2-C12-C13 10°; N16 on C17 axial; C12 on C22 axial; C14 on C22 equatorial     3.06
4          O1-C2-N3-C4 6°; C2-N3-C4-C5 -3°; C5-C6-O7-H25 -180°; O1-C2-C12-C13 17°                                                             3.17
5          O1-C2-N3-C4 2°; C2-N3-C4-C5 -4°; C5-C6-O7-H25 180°; O1-C2-C12-C13 164°                                                             5.63